Enthalpies of homolysis, calculated (isolated molecules, 298.15 K, some bonds left out, ±0.5 kcal/mol)

**FC(F)(F)n1cnnn1**

bond: radicals formed, enthalpy of homolysis (kcal/mol)
C-F: [F] + F[C](F)n1cnnn1, 126.1
C-H: FC(F)(F)n1[c]nnn1 + [H], 122.2
C-N: F[C](F)F + C1=NN=N[N]1, 98.9

**FC(F)(F)n1ncnn1**

C-F: [F] + F[C](F)n1ncnn1, 126.0
C-H: FC(F)(F)n1n[c]nn1 + [H], 122.4
C-N: F[C](F)F + C1=N[N]N=N1, 99.4

**FC(F)(S)c1nnno1**

C-F: [F] + F[C](S)c1nnno1, 99.9
S-H: FC(F)([S])c1nnno1 + [H], 91.2
C-S: F[C](F)c1nnno1 + [SH], 68.6

**FC(F)C1(Cl)CC1**

C-F: [F] + F[CH]C1(Cl)CC1, 119.1
C-H: FC(F)C1(Cl)[CH]C1 + [H], 109.3
C-H: F[C](F)C1(Cl)CC1 + [H], 101.2
C-C: F[CH]F + Cl[C]1CC1, 100.0
C-Cl: FC(F)[C]1CC1 + [Cl], 91.2

**FC(F)C12CCC1SC2**

C-F: [F] + F[CH]C12CCC1SC2, 118.8
C-H: FC(F)C12[CH]CC1SC2 + [H], 101.0
C-H: FC(F)C12CC[C]1SC2 + [H], 100.6
C-H: F[C](F)C12CCC1SC2 + [H], 100.2
C-C: F[CH]F + C1CC2SC[C]12, 98.9
C-H: FC(F)C12C[CH]C1SC2 + [H], 98.3
C-H: FC(F)C12[CH]SC1CC2 + [H], 93.2

**FC(F)C1CC(S)CN1**

C-F: [F] + F[CH]C1CC(S)CN1, 122.6
C-H: F[C](F)C1CC(S)CN1 + [H], 102.6
C-H: FC(F)C1[CH]C(S)CN1 + [H], 96.6
N-H: FC(F)C1CC(S)C[N]1 + [H], 94.5
C-H: FC(F)C1C[C](S)CN1 + [H], 92.6
C-H: FC(F)[C]1CC(S)CN1 + [H], 90.7
C-H: FC(F)C1CC(S)[CH]N1 + [H], 90.1
C-C: F[CH]F + SC1C[CH]NC1, 88.5
S-H: FC(F)C1CC([S])CN1 + [H], 86.8
C-S: FC(F)C1C[CH]CN1 + [SH], 72.5